Bond dissociation enthalpies (computed, isolated molecules, 298.15 K, machine-learned potential, ±1.9 kJ/mol)

O=C(O)C1=CCCC1

| bond | radicals formed | bond dissociation enthalpy (kJ/mol) |
| --- | --- | --- |
| C-O | O=[C]C1=CCCC1 + [OH] | 455 |
| C-C | O=[C]O + [C]1=CCCC1 | 457 |
| O-H | [O]C(=O)C1=CCCC1 + [H] | 458 |
| C-H | O=C(O)C1=[C]CCC1 + [H] | 481 |
| C-H | O=C(O)C1=C[CH]CC1 + [H] | 338 |
| C-H | O=C(O)C1=CC[CH]C1 + [H] | 405 |
| C-H | O=C(O)C1=CCC[CH]1 + [H] | 361 |

C=Cc1cc(CN)on1

| bond | radicals formed | bond dissociation enthalpy (kJ/mol) |
| --- | --- | --- |
| C-C | [CH]=C + NCc1c[c]no1 | 508 |
| C-C | C=Cc1c[c]on1 + [CH2]N | 435 |
| C-N | [CH2]c1cc(C=C)no1 + [NH2] | 305 |
| C-H | [CH]=Cc1cc(CN)on1 + [H] | 467 |
| C-H | C=[C]c1cc(CN)on1 + [H] | 452 |
| C-H | C=Cc1[c]c(CN)on1 + [H] | 506 |
| C-H | C=Cc1cc([CH]N)on1 + [H] | 339 |
| N-H | C=Cc1cc(C[NH])on1 + [H] | 421 |

O=CC(F)CO

| bond | radicals formed | bond dissociation enthalpy (kJ/mol) |
| --- | --- | --- |
| C-C | [CH]=O + OC[CH]F | 344 |
| C-F | O=C[CH]CO + [F] | 428 |
| C-C | O=C[CH]F + [CH2]O | 329 |
| C-O | [CH2]C(F)C=O + [OH] | 396 |
| C-H | O=[C]C(F)CO + [H] | 377 |
| C-H | O=C[C](F)CO + [H] | 369 |
| C-H | O=CC(F)[CH]O + [H] | 399 |
| O-H | [O]CC(F)C=O + [H] | 449 |